**Bonds broken and formed, computed (isolated molecules, 298.15 K, bond dissociation enthalpies in kJ/mol, machine-learned potential, ±1.8 kJ/mol)**

[N-]=[N+]=CCCO + hydrogen chloride, Cl -> [N-]=[N+]=CC(Cl)CO + hydrogen, [H][H]
Broken: C-H in [N-]=[N+]=CCCO 314.2, Cl-H in hydrogen chloride, Cl 431.1
Formed: C-Cl in [N-]=[N+]=CC(Cl)CO 257.3, H-H in hydrogen, [H][H] 435.4
ΔH = 745.3 - 692.7 = 52.6 kJ/mol

[N-]=[N+]=CCCl + hydrogen chloride, Cl -> chlorine, ClCl + CC=[N+]=[N-]
Broken: Cl-C in [N-]=[N+]=CCCl 278.5, Cl-H in hydrogen chloride, Cl 431.1
Formed: Cl-Cl in chlorine, ClCl 242.0, C-H in CC=[N+]=[N-] 348.1
ΔH = 709.6 - 590.1 = 119.5 kJ/mol

[N-]=[N+]=CCO + water, O -> hydrogen peroxide, OO + CC=[N+]=[N-]
Broken: O-C in [N-]=[N+]=CCO 320.6, O-H in water, O 496.4
Formed: O-O in hydrogen peroxide, OO 209.5, C-H in CC=[N+]=[N-] 348.1
ΔH = 817.0 - 557.6 = 259.4 kJ/mol